Calculated vibrations (isolated molecules, harmonic):

**C#C[C@@]12CC[C@@](NC=C)(C(F)(F)F)S[C@H](P(C)C)C[C@H]1CCCO2, C17H25F3NOPS**

Harmonic vibrations (cm^-1): 34, 50, 52, 60, 68, 76, 93, 101, 118, 127, 137, 155, 172, 176, 200, 209, 214, 218, 223, 237, 250, 260, 281, 304, 315, 320, 337, 348, 370, 383, 401, 411, 439, 450, 489, 501, 537, 548, 555, 562, 592, 607, 626, 635, 647, 661, 671, 683, 702, 707, 726, 740, 745, 830, 837, 852, 856, 867, 881, 904, 911, 931, 935, 950, 970, 980, 996, 998, 1013, 1032, 1061, 1064, 1102, 1112, 1116, 1132, 1147, 1159, 1174, 1201, 1205, 1214, 1221, 1240, 1250, 1256, 1270, 1288, 1310, 1316, 1318, 1324, 1329, 1335, 1343, 1361, 1371, 1378, 1387, 1394, 1406, 1414, 1427, 1465, 1466, 1475, 1480, 1483, 1484, 1489, 1495, 1513, 1514, 1530, 1697, 2158, 3012, 3020, 3032, 3033, 3034, 3034, 3051, 3054, 3066, 3067, 3070, 3088, 3104, 3107, 3113, 3117, 3123, 3127, 3130, 3148, 3154, 3227, 3262, 3456, 3580
Zero-point energy: 250.7 kcal/mol
Entropy at 298.15 K (vibrations below 60 cm^-1 counted as 60): 705.9 J/(mol K)
Rotational constants (GHz): 0.264, 0.177, 0.143

**O=C[C@@H](F)/C=C\C1CC1, C7H9FO**

Harmonic vibrations (cm^-1): 23, 56, 93, 142, 194, 260, 302, 346, 394, 532, 602, 753, 768, 777, 818, 832, 877, 919, 967, 997, 1012, 1053, 1066, 1081, 1125, 1143, 1194, 1205, 1224, 1277, 1291, 1343, 1371, 1406, 1460, 1476, 1513, 1708, 1802, 2924, 3057, 3142, 3149, 3153, 3182, 3186, 3237, 3250
Zero-point energy: 91.0 kcal/mol
Entropy at 298.15 K (vibrations below 60 cm^-1 counted as 60): 401.8 J/(mol K)
Rotational constants (GHz): 3.726, 0.735, 0.674

**C=CCCCCNC(C)=O, C8H15NO**

Harmonic vibrations (cm^-1): 28, 45, 56, 65, 76, 121, 154, 213, 260, 315, 361, 418, 426, 448, 521, 612, 638, 651, 766, 814, 880, 897, 932, 946, 970, 1012, 1021, 1034, 1057, 1061, 1105, 1128, 1180, 1225, 1241, 1276, 1306, 1316, 1330, 1354, 1362, 1400, 1410, 1417, 1459, 1477, 1481, 1486, 1491, 1496, 1500, 1562, 1694, 1747, 3013, 3024, 3038, 3055, 3055, 3067, 3069, 3090, 3120, 3134, 3135, 3144, 3153, 3234, 3657
Zero-point energy: 139.0 kcal/mol
Entropy at 298.15 K (vibrations below 60 cm^-1 counted as 60): 464.6 J/(mol K)
Rotational constants (GHz): 3.159, 0.512, 0.488